Torsional profiles of C[Si](C)(C)c1ccnc(-c2ccc(C#N)cc2)n1 (computed, gas phase, the rest relaxed at each angle, atoms numbered as in the SMILES, hydrogens last, machine-learned potential, ±0.004 eV)

N8-C9-C10-C11 angle (degrees)  relative energy (eV)
0                              0.000
30                             0.042
60                             0.181
90                             0.286
120                            0.180
150                            0.043
180                            0.000
210                            0.043
240                            0.180
270                            0.286
300                            0.181
330                            0.042